Conformers of CN(C)[C@]1(C(F)(F)F)C[C@@H](Cl)CCS1 (calculated, gas phase, atoms numbered as in the SMILES, hydrogens last, ±0.4 kJ/mol)

| conformer | shape | ΔE (kJ/mol) |
| --- | --- | --- |
| 1 | C1-N2-C4-C5 -59°; N2-C4-C5-F6 64°; N2 on C4 axial; C5 on C4 equatorial; Cl11 on C10 equatorial | 0.0 |
| 2 | C1-N2-C4-C5 -63°; N2-C4-C5-F6 66° | 17.3 |
| 3 | C1-N2-C4-C5 157°; N2-C4-C5-F6 59° | 22.2 |
| 4 | C1-N2-C4-C5 173°; N2-C4-C5-F6 72°; N2 on C4 axial; C5 on C4 axial; Cl11 on C10 equatorial | 23.3 |
| 5 | C1-N2-C4-C5 47°; N2-C4-C5-F6 45° | 28.8 |